Tautomers (computed, isolated molecules, 298.15 K, ±0.5 kcal/mol)

| tautomer A | tautomer B | ΔH (A to B) (kcal/mol) | ΔG (A to B) (kcal/mol) | B at equilibrium (%) |
| --- | --- | --- | --- | --- |
| COC(=O)N1CC(CN)CC1=O | COC(=O)N1CC(CN)C=C1O | 14.1 | 14.7 | <1 |
| COC(=O)N1CC(CO)CC1=O | COC(=O)N1CC(CO)C=C1O | 13.5 | 14.2 | <1 |
| COC(=O)N1CC(Cc2ccccc2)CC1=O | COC(=O)N1CC(Cc2ccccc2)C=C1O | 15.3 | 15.4 | <1 |
| COC(=O)N1CC(Cl)CC1=O | COC(=O)N1CC(Cl)C=C1O | 12.6 | 12.9 | <1 |
| COC(=O)N1CC(F)CC1=O | COC(=O)N1CC(F)C=C1O | 12.5 | 12.8 | <1 |
| COC(=O)N1CC(N(C)C)CC1=O | COC(=O)N1CC(N(C)C)C=C1O | 14.8 | 15.2 | <1 |
| COC(=O)N1CC(N)CC1=O | COC(=O)N1CC(N)C=C1O | 14.7 | 14.6 | <1 |
| COC(=O)N1CC(O)CC1=O | COC(=O)N1CC(O)C=C1O | 12.8 | 13.0 | <1 |